## Calculated conformers of C[C@@H]1C[C@@](C)(S(N)(=O)=O)C[C@H](/C(=C/C(F)F)CCO)CO1 (gas phase, atoms numbered as in the SMILES, hydrogens last, from a machine-learned potential, ±0.004 eV)

conformer	shape	energy above the lowest (eV)
1	C3-C4-S6-N7 -175°; C4-S6-N7-H31 109°; C10-C11-C12-C13 -113°; C12-C13-C14-F15 -103°; C11-C12-C17-C18 77°; hydrogen bond O19-H···O8 2.02 Å	0.000
2	C3-C4-S6-N7 -70°; C4-S6-N7-H31 -104°; C10-C11-C12-C13 129°; C12-C13-C14-F15 86°; C11-C12-C17-C18 119°	0.032
3	C3-C4-S6-N7 -64°; C4-S6-N7-H31 -108°; C10-C11-C12-C13 113°; C12-C13-C14-F15 -140°; C11-C12-C17-C18 116°	0.035
4	C3-C4-S6-N7 -55°; C4-S6-N7-H31 -111°; C10-C11-C12-C13 -94°; C12-C13-C14-F15 -107°; C11-C12-C17-C18 85°	0.127
5	C3-C4-S6-N7 175°; C4-S6-N7-H31 -112°; C10-C11-C12-C13 147°; C12-C13-C14-F15 67°; C11-C12-C17-C18 -69°	0.148